**Conformers, calculated (gas phase, atoms numbered as in the SMILES, hydrogens last, ±0.1 kcal/mol)**

O=C(c1cnccn1)c1cc(/N=N/c2cnncn2)cnn1

{"conformer": "1", "shape": "O1-C2-C3-C4 32°; O1-C2-C9-C10 32°; C10-C11-N12-N13 13°; N12-N13-C14-C15 29°", "relative_energy_kcal_per_mol": 0.00}
{"conformer": "2", "shape": "O1-C2-C3-C4 -31°; O1-C2-C9-C10 -32°; C10-C11-N12-N13 176°; N12-N13-C14-C15 26°", "relative_energy_kcal_per_mol": 0.09}
{"conformer": "3", "shape": "O1-C2-C3-C4 -32°; O1-C2-C9-C10 -30°; C10-C11-N12-N13 -180°; N12-N13-C14-C15 -27°", "relative_energy_kcal_per_mol": 0.11}
{"conformer": "4", "shape": "O1-C2-C3-C4 33°; O1-C2-C9-C10 30°; C10-C11-N12-N13 -160°; N12-N13-C14-C15 -144°", "relative_energy_kcal_per_mol": 1.06}
{"conformer": "5", "shape": "O1-C2-C3-C4 7°; O1-C2-C9-C10 -133°; C10-C11-N12-N13 0°; N12-N13-C14-C15 25°", "relative_energy_kcal_per_mol": 1.70}

O=C(c1cncnc1)c1cn[nH]n1

{"conformer": "1", "shape": "O1-C2-C3-C4 155°; O1-C2-C9-C10 -7°", "relative_energy_kcal_per_mol": 0.00}
{"conformer": "2", "shape": "O1-C2-C3-C4 152°; O1-C2-C9-C10 153°", "relative_energy_kcal_per_mol": 3.26}

O=C(c1cncnn1)[C@@]12CCC[C@]1(C(F)F)C2

{"conformer": "1", "shape": "O1-C2-C3-C4 -9°; O1-C2-C9-C10 113°; C12-C13-C14-F15 -71°", "relative_energy_kcal_per_mol": 0.00}
{"conformer": "2", "shape": "O1-C2-C3-C4 7°; O1-C2-C9-C10 114°; C12-C13-C14-F15 170°", "relative_energy_kcal_per_mol": 1.72}
{"conformer": "3", "shape": "O1-C2-C3-C4 -11°; O1-C2-C9-C10 -84°; C12-C13-C14-F15 -61°", "relative_energy_kcal_per_mol": 2.39}
{"conformer": "4", "shape": "O1-C2-C3-C4 -20°; O1-C2-C9-C10 154°; C12-C13-C14-F15 55°", "relative_energy_kcal_per_mol": 2.70}
{"conformer": "5", "shape": "O1-C2-C3-C4 -31°; O1-C2-C9-C10 -39°; C12-C13-C14-F15 175°", "relative_energy_kcal_per_mol": 2.73}

O=C(c1cncs1)[C@@H](/C=N/O)[N+](=O)[O-]

{"conformer": "1", "shape": "O1-C2-C3-C4 -179°; O1-C2-C8-C9 -102°; C2-C8-C9-N10 -120°; C9-N10-O11-H19 179°; C2-C8-N12-O13 -100°", "relative_energy_kcal_per_mol": 0.00}
{"conformer": "2", "shape": "O1-C2-C3-C4 174°; O1-C2-C8-C9 -4°; C2-C8-C9-N10 -128°; C9-N10-O11-H19 -180°; C2-C8-N12-O13 116°", "relative_energy_kcal_per_mol": 0.43}
{"conformer": "3", "shape": "O1-C2-C3-C4 2°; O1-C2-C8-C9 -56°; C2-C8-C9-N10 -125°; C9-N10-O11-H19 179°; C2-C8-N12-O13 -122°", "relative_energy_kcal_per_mol": 2.21}
{"conformer": "4", "shape": "O1-C2-C3-C4 -7°; O1-C2-C8-C9 -3°; C2-C8-C9-N10 -128°; C9-N10-O11-H19 -180°; C2-C8-N12-O13 -61°", "relative_energy_kcal_per_mol": 2.26}